A relaxed molecule, calculated positions (Å). Atoms in no particular order

atom x y z
H1 1.81 2.59 -1.46
C2 0.42 0.07 0.33
H3 -0.26 0.50 2.30
H4 0.90 -2.01 0.09
C5 1.08 -1.00 -0.26
C6 2.25 0.51 -1.73
C7 1.99 -0.79 -1.30
H8 2.49 -1.63 -1.75
C9 -0.56 -0.12 1.46
H10 0.19 2.20 0.35
H11 -1.03 -2.07 1.20
C12 1.61 1.58 -1.13
O13 -1.87 0.52 1.14
H14 2.96 0.67 -2.53
F15 -2.37 -1.07 -0.36
C16 0.70 1.36 -0.11
N17 -0.67 -1.45 1.91
H18 -1.27 -1.51 2.72
F19 -2.09 0.95 -1.04
C20 -2.50 0.22 0.00
F21 -3.79 0.46 0.16

Bonds of each atom but hydrogen, with their lengths:
C2: C5 1.39, C9 1.51, C16 1.39
C5: C2 1.39, H4 1.08, C7 1.40
C6: C7 1.39, C12 1.38, H14 1.08
C7: C5 1.40, C6 1.39, H8 1.08
C9: C2 1.51, H3 1.09, O13 1.49, N17 1.41
C12: H1 1.08, C6 1.38, C16 1.38
O13: C9 1.49, C20 1.34
F15: C20 1.35
C16: C2 1.39, H10 1.09, C12 1.38
N17: C9 1.41, H11 1.01, H18 1.01
F19: C20 1.34
C20: O13 1.34, F15 1.35, F19 1.34, F21 1.32
F21: C20 1.32

Aromatic bonds: C2:C5, C2:C16, C5:C7, C6:C7, C6:C12, C12:C16

SMILES: N[C@H](OC(F)(F)F)c1ccccc1

Atoms in the order of the SMILES: N17, C9, O13, C20, F15, F21, F19, C2, C5, C7, C6, C12, C16